Calculated vibrations (gas phase, harmonic)

**Fc1nc(S)c[nH]1, C3H3FN2S**

Vibrational wavenumbers, cm⁻¹: 143, 179, 247, 337, 454, 478, 491, 644, 698, 726, 753, 952, 969, 1043, 1095, 1206, 1252, 1369, 1518, 1563, 1628, 2696, 3293, 3681
Zero-point energy: 39.2 kcal/mol
Entropy at 298.15 K (vibrations below 60 cm^-1 counted as 60): 334.8 J/(mol K)
Rotational constants (GHz): 6.818, 1.343, 1.128

**N#Cc1c[nH]c(Cc2ccccc2)n1, C11H9N3**

Vibrational wavenumbers, cm⁻¹: 10, 26, 60, 130, 138, 230, 254, 307, 330, 410, 480, 488, 548, 565, 592, 626, 629, 668, 698, 712, 721, 785, 792, 838, 865, 933, 941, 992, 998, 1010, 1013, 1020, 1050, 1101, 1117, 1174, 1194, 1200, 1229, 1244, 1300, 1324, 1337, 1364, 1378, 1457, 1486, 1490, 1534, 1567, 1588, 1633, 1655, 2291, 3058, 3110, 3173, 3175, 3190, 3199, 3210, 3290, 3643
Zero-point energy: 112.3 kcal/mol
Entropy at 298.15 K (vibrations below 60 cm^-1 counted as 60): 445.5 J/(mol K)
Rotational constants (GHz): 2.436, 0.310, 0.306

**N#Cc1c[nH]c(Cl)n1, C4H2ClN3**

Vibrational wavenumbers, cm⁻¹: 130, 140, 260, 322, 451, 482, 552, 563, 631, 661, 702, 790, 982, 1007, 1113, 1206, 1299, 1350, 1456, 1525, 1579, 2296, 3292, 3668
Zero-point energy: 37.8 kcal/mol
Entropy at 298.15 K (vibrations below 60 cm^-1 counted as 60): 343.0 J/(mol K)
Rotational constants (GHz): 6.067, 0.948, 0.820

**N#Cc1c[nH]c(N)n1, C4H4N4**

Vibrational wavenumbers, cm⁻¹: 142, 155, 231, 295, 387, 474, 514, 545, 569, 651, 700, 748, 764, 790, 998, 1018, 1108, 1152, 1266, 1308, 1391, 1506, 1588, 1616, 1672, 2291, 3294, 3549, 3647, 3675
Zero-point energy: 54.4 kcal/mol
Entropy at 298.15 K (vibrations below 60 cm^-1 counted as 60): 341.9 J/(mol K)
Rotational constants (GHz): 6.694, 1.359, 1.132

**N#Cc1c[nH]c(S)n1, C4H3N3S**

Vibrational wavenumbers, cm⁻¹: 116, 129, 138, 250, 291, 441, 480, 533, 560, 621, 658, 706, 779, 911, 985, 1009, 1113, 1213, 1296, 1345, 1447, 1529, 1584, 2292, 2724, 3294, 3667
Zero-point energy: 43.0 kcal/mol
Entropy at 298.15 K (vibrations below 60 cm^-1 counted as 60): 358.3 J/(mol K)
Rotational constants (GHz): 5.850, 0.956, 0.822

**N#Cc1nc(-c2ccccc2)c[nH]1, C10H7N3**

Vibrational wavenumbers, cm⁻¹: 14, 84, 97, 162, 196, 294, 321, 406, 425, 466, 503, 558, 569, 603, 628, 672, 702, 704, 714, 764, 798, 857, 935, 958, 990, 1008, 1013, 1019, 1049, 1098, 1107, 1128, 1174, 1200, 1251, 1308, 1327, 1360, 1381, 1466, 1487, 1510, 1548, 1594, 1633, 1660, 2289, 3177, 3186, 3196, 3207, 3214, 3284, 3665
Zero-point energy: 94.3 kcal/mol
Entropy at 298.15 K (vibrations below 60 cm^-1 counted as 60): 417.1 J/(mol K)
Rotational constants (GHz): 2.694, 0.408, 0.354